# Torsional energies (computed, gas phase, the rest relaxed at each angle, atoms numbered as in the SMILES, hydrogens last, machine-learned potential, ±0.1 kcal/mol)

## CC#CCC[N+](C)(C)[O-]

| C4-C5-N6-C7 angle (degrees) | energy (kcal/mol) |
| --- | --- |
| 0 | 7.0 |
| 15 | 5.9 |
| 30 | 3.5 |
| 45 | 1.2 |
| 60 | 0.0 |
| 75 | 0.0 |
| 90 | 1.1 |
| 105 | 2.9 |
| 120 | 4.0 |
| 135 | 3.1 |
| 150 | 1.3 |
| 165 | 0.1 |
| 180 | 0.0 |
| 195 | 0.1 |
| 210 | 1.3 |
| 225 | 3.1 |
| 240 | 4.0 |
| 255 | 2.9 |
| 270 | 1.1 |
| 285 | 0.0 |
| 300 | 0.0 |
| 315 | 1.2 |
| 330 | 3.5 |
| 345 | 5.9 |

## Sc1cccc(CCl)c1

| C5-C6-C7-Cl8 angle (degrees) | energy (kcal/mol) |
| --- | --- |
| 0 | 1.1 |
| 15 | 1.0 |
| 30 | 0.8 |
| 45 | 0.5 |
| 60 | 0.2 |
| 75 | 0.1 |
| 90 | 0.0 |
| 105 | 0.1 |
| 120 | 0.2 |
| 135 | 0.5 |
| 150 | 0.7 |
| 165 | 0.9 |
| 180 | 1.0 |
| 195 | 0.9 |
| 210 | 0.7 |
| 225 | 0.5 |
| 240 | 0.2 |
| 255 | 0.1 |
| 270 | 0.0 |
| 285 | 0.1 |
| 300 | 0.2 |
| 315 | 0.5 |
| 330 | 0.8 |
| 345 | 1.0 |

## FC(F)(F)OC1CCCC1

| C2-O5-C6-C7 angle (degrees) | energy (kcal/mol) |
| --- | --- |
| 0 | 3.6 |
| 15 | 3.3 |
| 30 | 2.3 |
| 45 | 1.1 |
| 60 | 0.4 |
| 75 | 0.2 |
| 90 | 0.0 |
| 105 | 0.1 |
| 120 | 0.2 |
| 135 | 0.2 |
| 150 | 0.0 |
| 165 | 0.1 |
| 180 | 0.4 |
| 195 | 0.1 |
| 210 | 0.0 |
| 225 | 0.2 |
| 240 | 0.2 |
| 255 | 0.1 |
| 270 | 0.0 |
| 285 | 0.2 |
| 300 | 0.4 |
| 315 | 1.1 |
| 330 | 2.3 |
| 345 | 3.3 |